Enthalpies of isomers, calculated (gas phase, 298.15 K):

C13H15N5OS2 (±4 kJ/mol)

| isomer | relative enthalpy (kJ/mol) |
| --- | --- |
| CSc1cc(N(C)C)c([C@H](C=O)Sc2cccnn2)nn1 | 323 |
| O=C(Nc1ncccn1)C1(SCc2ncns2)CCCC1 | 0 |

C11H20N4 (±1 kJ/mol)

| isomer | relative enthalpy (kJ/mol) |
| --- | --- |
| NC[C@H]1CCN(C#C[C@@H]2CCCN2)CN1 | 1 |
| NC[C@H]1CCN(C#C[C@H]2CCCN2)CN1 | 0 |

C6H12N2O (±1.7 kJ/mol)

| isomer | relative enthalpy (kJ/mol) |
| --- | --- |
| CN(/C=C/CN)CC=O | 0 |
| C=CO[C@H](N)/C=C/CN | 13 |